# Conformers of CSc1cccc(/C=C/B(O)O)c1 (computed, gas phase, atoms numbered as in the SMILES, hydrogens last, ±0.1 kcal/mol)

{"conformer": "1", "shape": "C1-S2-C3-C4 90°; C6-C7-C8-C9 173°; C8-C9-B10-O11 -179°; C9-B10-O11-H22 0°; C9-B10-O12-H23 -180°", "energy_above_the_lowest_kcal_per_mol": 0.00}
{"conformer": "2", "shape": "C1-S2-C3-C4 -85°; C6-C7-C8-C9 -177°; C8-C9-B10-O11 -178°; C9-B10-O11-H22 -180°; C9-B10-O12-H23 1°", "energy_above_the_lowest_kcal_per_mol": 0.57}
{"conformer": "3", "shape": "C1-S2-C3-C4 107°; C6-C7-C8-C9 0°; C8-C9-B10-O11 -179°; C9-B10-O11-H22 180°; C9-B10-O12-H23 -179°", "energy_above_the_lowest_kcal_per_mol": 2.41}
{"conformer": "4", "shape": "C1-S2-C3-C4 -100°; C6-C7-C8-C9 4°; C8-C9-B10-O11 -1°; C9-B10-O11-H22 -179°; C9-B10-O12-H23 -179°", "energy_above_the_lowest_kcal_per_mol": 2.43}
{"conformer": "5", "shape": "C1-S2-C3-C4 86°; C6-C7-C8-C9 1°; C8-C9-B10-O11 -180°; C9-B10-O11-H22 180°; C9-B10-O12-H23 180°", "energy_above_the_lowest_kcal_per_mol": 2.47}